**Effects of one substituent (calculated, isolated molecules, 298.15 K, ±0.5 kcal/mol)**

Bond dissociation enthalpy

substituent: molecule; product; bond dissociation enthalpy (kcal/mol)
ethynyl: C#CC(O)C(=O)Cc1ccc(F)cc1; C#C[CH]O + O=[C]Cc1ccc(F)cc1; 69.5
carboxy: O=C(O)C(O)C(=O)Cc1ccc(F)cc1; O=C(O)[CH]O + O=[C]Cc1ccc(F)cc1; 70.8
cyclopropyl: O=C(Cc1ccc(F)cc1)C(O)C1CC1; O=[C]Cc1ccc(F)cc1 + O[CH]C1CC1; 81.2
2-oxopropyl: CC(=O)CC(O)C(=O)Cc1ccc(F)cc1; CC(=O)C[CH]O + O=[C]Cc1ccc(F)cc1; 81.3
H: O=C(CO)Cc1ccc(F)cc1; O=[C]Cc1ccc(F)cc1 + [CH2]O; 82.8

Proton affinity

substituent: molecule; product; proton affinity (kcal/mol)
cyano: COOCC(O)CC#N; COOCC([OH2+])CC#N; 191.8
bromo: COOCC(O)CBr; COOCC([OH2+])CBr; 199.0
H: COOCC(C)O; COOCC(C)[OH2+]; 199.9
methyl: CCC(O)COOC; CCC([OH2+])COOC; 201.4
hydroxy: COOCC(O)CO; COOCC([OH2+])CO; 203.9